Isomers, computed (isolated molecules, 298.15 K):

C11H16N2 (±1 kJ/mol)

| isomer | ΔH relative to the lowest isomer listed (kJ/mol) |
| --- | --- |
| c1n[nH]c2c1C[C@@H]1CCCCC[C@H]21 | 0 |
| c1n[nH]c2c1C[C@@H]1CCCCC[C@@H]21 | 1 |

C5H7O4P (±0.8 kJ/mol)

| isomer | ΔH relative to the lowest isomer listed (kJ/mol) |
| --- | --- |
| CC#C/C=C\OP(=O)(O)O | 0 |
| CC#C/C=C/OP(=O)(O)O | 2 |

C11H13NO2 (±3 kJ/mol)

| isomer | ΔH relative to the lowest isomer listed (kJ/mol) |
| --- | --- |
| NC(=O)CO/C=C\Cc1ccccc1 | 0 |
| CN(/C=C/C=O)COc1ccccc1 | 84 |
| C=C[C@@H](N/C=C/c1ccco1)C(C)=O | 141 |
| Nc1ccc(/C=C\OC[C@@H]2CO2)cc1 | 169 |
| Nc1ccc(CO/C=C/[C@@H]2CO2)cc1 | 173 |

C4H5NO2S (±0.8 kJ/mol)

| isomer | ΔH relative to the lowest isomer listed (kJ/mol) |
| --- | --- |
| O=[N+]([O-])/C=C/C=C/S | 0 |
| O=[N+]([O-])/C=C/C=C\S | 3 |
| O=[N+]([O-])/C=C\C=C\S | 6 |
| O=[N+]([O-])/C=C\C=C/S | 11 |

C15H16N2O4S (±1.3 kJ/mol)

| isomer | ΔH relative to the lowest isomer listed (kJ/mol) |
| --- | --- |
| CS(=O)(=O)c1ccc(OC[C@@]2(/C=N/O)CN2)c2ccccc12 | 0 |
| CS(=O)(=O)c1ccc(OC[C@@]2(/C=N\O)CN2)c2ccccc12 | 9 |

C9H15NO3 (±1 kJ/mol)

| isomer | ΔH relative to the lowest isomer listed (kJ/mol) |
| --- | --- |
| COC(=O)C/C=C/C(=O)CN(C)C | 0 |
| COC(=O)C/C=C\C(=O)CN(C)C | 1 |

C7H14Si (±1.5 kJ/mol)

| isomer | ΔH relative to the lowest isomer listed (kJ/mol) |
| --- | --- |
| C=CC[SiH2]CC(=C)C | 0 |
| C=C(C)C[SiH2]C(=C)C | 1 |
| C=CCC[SiH2]C(=C)C | 20 |
| C=CCC[SiH2]CC=C | 21 |
| C#C[SiH2]CC(C)(C)C | 30 |
| C=CC[SiH2]CC1CC1 | 46 |

C12H13NO3 (±3 kJ/mol)

| isomer | ΔH relative to the lowest isomer listed (kJ/mol) |
| --- | --- |
| NC(=O)CC(=O)/C=C(\O)Cc1ccccc1 | 0 |
| C=Cc1cccc(C(=O)NCOC(C)=O)c1 | 29 |
| O=C(CC1CC1)O/N=C\Oc1ccccc1 | 330 |